Calculated proton affinities (gas phase, 298.15 K, machine-learned potential, ±0.5 kcal/mol):

O=C(O)CNC(=O)OCCc1ccccc1:

ion formed: atom, proton affinity (kcal/mol)
O=C(O)CNC(=[OH+])OCCc1ccccc1: O, 212.5

O=C(O)CNC(=O)OCCl:

O=C(O)CNC(=[OH+])OCCl: O, 205.6

O=C(O)CNC(=O)OCO:

O=C(O)CNC(=[OH+])OCO: O, 206.3

O=C(O)CNC(=O)OC[N+](=O)[O-]:

O=C(O)CNC(=[OH+])OC[N+](=O)[O-]: O, 197.6

O=C(O)COC(=O)NCC(F)(F)F:

O=C(O)COC(=[OH+])NCC(F)(F)F: O, 203.7
O=C(O)C[OH+]C(=O)NCC(F)(F)F: O, 179.2

O=C(O)COC(=O)NCC1CC1:

O=C(O)COC(=[OH+])NCC1CC1: O, 213.3
O=C(O)C[OH+]C(=O)NCC1CC1: O, 188.2

O=C(O)COC(=O)NCCl:

O=C(O)COC(=[OH+])NCCl: O, 203.6
O=C(O)C[OH+]C(=O)NCCl: O, 179.2

O=C(O)COC(=O)NCF:

O=C(O)COC(=[OH+])NCF: O, 203.2
O=C(O)C[OH+]C(=O)NCF: O, 180.0